Heats of reaction (computed, gas phase, 298.15 K, ±0.6 kcal/mol)

reaction: reaction enthalpy (kcal/mol) | ΔG (kcal/mol)
NC(=O)c1cc(Cl)[nH]n1 + chlorine, ClCl → NC(=O)c1n[nH]c(Cl)c1Cl + hydrogen chloride, Cl: -22.6 | -22.1
NC(=O)c1cc(Cl)[nH]n1 + nitric acid, O[N+](=O)[O-] → NC(=O)c1n[nH]c(Cl)c1[N+](=O)[O-] + water, O: -17.5 | -15.8
NC(=O)c1cc(Cl)[nH]n1 + water, O → ammonia, N + O=C(O)c1cc(Cl)[nH]n1: 4.5 | 5.1